## Bond strengths, calculated (isolated molecules, 298.15 K, some bonds left out, machine-learned potential, ±2 kJ/mol)

### COCC=CC(O)c1ccncc1

bond: radicals formed | bond dissociation enthalpy (kJ/mol)
C-H: COCC=C[C](O)c1ccncc1 + [H] (hydrogen atom) | 294
C-O: C[O] (methoxy radical) + [CH2]C=CC(O)c1ccncc1 | 296
C-O: COCC=C[CH]c1ccncc1 + [OH] (hydroxyl radical) | 321
C-C: COCC=C[CH]O + [c]1ccncc1 | 334
C-H: CO[CH]C=CC(O)c1ccncc1 + [H] (hydrogen atom) | 336
C-O: [CH3] (methyl radical) + [O]CC=CC(O)c1ccncc1 | 353
C-C: [CH]=CCOC + O[CH]c1ccncc1 | 360
C-H: [CH2]OCC=CC(O)c1ccncc1 + [H] (hydrogen atom) | 403
C-C: [CH2]OC + [CH]=CC(O)c1ccncc1 | 409
C-H: COCC=CC(O)c1c[c]ncc1 + [H] (hydrogen atom) | 449
O-H: COCC=CC([O])c1ccncc1 + [H] (hydrogen atom) | 449
C-H: COCC=[C]C(O)c1ccncc1 + [H] (hydrogen atom) | 450
C-H: COC[C]=CC(O)c1ccncc1 + [H] (hydrogen atom) | 453
C-H: COCC=CC(O)c1[c]cncc1 + [H] (hydrogen atom) | 474

### COC(=O)C(=O)CCC(=O)P(C)C

C-P: COC(=O)C(=O)CC[C]=O + C[P]C | 275
C-P: COC(=O)C(=O)CCC(=O)[P]C + [CH3] (methyl radical) | 308
C-C: [CH2]CC(=O)C(=O)OC + CP(C)[C]=O | 329
C-C: [CH2]C(=O)C(=O)OC + [CH2]C(=O)P(C)C | 330
C-C: CO[C]=O + CP(C)C(=O)CC[C]=O | 339
C-C: COC(=O)[C]=O + [CH2]CC(=O)P(C)C | 366
C-H: COC(=O)C(=O)[CH]CC(=O)P(C)C + [H] (hydrogen atom) | 383
C-H: COC(=O)C(=O)C[CH]C(=O)P(C)C + [H] (hydrogen atom) | 392
C-O: C[O] (methoxy radical) + CP(C)C(=O)CCC(=O)[C]=O | 406
C-H: [CH2]P(C)C(=O)CCC(=O)C(=O)OC + [H] (hydrogen atom) | 408
C-H: [CH2]OC(=O)C(=O)CCC(=O)P(C)C + [H] (hydrogen atom) | 416